Conformers (computed, gas phase, atoms numbered as in the SMILES, hydrogens last, from a machine-learned potential, ±0.1 kcal/mol)

CC(=O)OC[C@H](O)[C@@H](O)Br:

conformer: shape, energy above the lowest (kcal/mol)
1: C1-C2-O4-C5 -179°; C2-O4-C5-C6 -75°; O4-C5-C6-O7 86°; C5-C6-O7-H17 -24°; C5-C6-C8-O9 87°; hydrogen bond O7-H···O3 1.85 Å; hydrogen bond O9-H···O7 2.12 Å, 0.00
2: C1-C2-O4-C5 175°; C2-O4-C5-C6 80°; O4-C5-C6-O7 -85°; C5-C6-O7-H17 28°; C5-C6-C8-O9 71°; hydrogen bond O7-H···O3 1.85 Å; hydrogen bond O9-H···O7 2.12 Å, 0.17
3: C1-C2-O4-C5 175°; C2-O4-C5-C6 79°; O4-C5-C6-O7 -87°; C5-C6-O7-H17 27°; C5-C6-C8-O9 -66°; hydrogen bond O7-H···O3 1.89 Å, 1.22
4: C1-C2-O4-C5 -173°; C2-O4-C5-C6 -74°; O4-C5-C6-O7 88°; C5-C6-O7-H17 -37°; C5-C6-C8-O9 172°; hydrogen bond O7-H···O3 1.83 Å; hydrogen bond O9-H···O7 2.05 Å, 1.40
5: C1-C2-O4-C5 180°; C2-O4-C5-C6 -178°; O4-C5-C6-O7 -59°; C5-C6-O7-H17 49°; C5-C6-C8-O9 72°; hydrogen bond O9-H···O7 2.14 Å, 1.56

19
CC(=O)OC[C@H](O)[C@@H](O)Br conformer 1, 0.00 kcal/mol
C -0.104 -2.641 -0.938
C 0.081 -1.165 -1.070
O 1.063 -0.624 -1.527
O -0.981 -0.496 -0.608
C -0.934 0.940 -0.693
C -0.017 1.609 0.326
O 1.326 1.697 -0.091
C -0.082 0.875 1.674
O 0.805 -0.169 1.724
Br 0.275 2.178 3.127
H 0.746 -3.153 -1.374
H -0.185 -2.885 0.120
H -1.026 -2.947 -1.426
H -0.646 1.240 -1.701
H -1.960 1.241 -0.503
H -0.386 2.626 0.457
H 1.467 1.002 -0.751
H -1.074 0.500 1.901
H 1.632 0.172 1.354

19
CC(=O)OC[C@H](O)[C@@H](O)Br conformer 2, 0.17 kcal/mol
C -2.799 0.825 1.624
C -1.527 0.880 0.839
O -0.701 1.761 0.918
O -1.398 -0.185 0.039
C -0.266 -0.206 -0.852
C 1.023 -0.630 -0.158
O 1.683 0.444 0.474
C 1.996 -1.161 -1.205
O 2.485 -0.148 -1.989
Br 3.451 -2.132 -0.276
H -2.934 1.759 2.156
H -3.640 0.631 0.964
H -2.737 0.003 2.335
H -0.147 0.770 -1.319
H -0.544 -0.939 -1.605
H 0.790 -1.428 0.553
H 1.015 1.097 0.724
H 1.552 -1.917 -1.843
H 2.694 0.575 -1.380

19
CC(=O)OC[C@H](O)[C@@H](O)Br conformer 3, 1.22 kcal/mol
C 0.310 -1.898 2.761
C 0.270 -0.695 1.871
O 0.910 0.316 2.047
O -0.557 -0.880 0.837
C -0.768 0.246 -0.039
C 0.374 0.437 -1.024
O 1.439 1.209 -0.535
C -0.098 1.096 -2.307
O -0.948 0.225 -2.961
Br -1.003 2.814 -1.932
H 0.926 -1.685 3.627
H -0.697 -2.171 3.065
H 0.727 -2.736 2.207
H -1.677 -0.000 -0.578
H -0.913 1.147 0.553
H 0.719 -0.561 -1.329
H 1.452 1.113 0.427
H 0.760 1.398 -2.902
H -1.227 0.625 -3.788

19
CC(=O)OC[C@H](O)[C@@H](O)Br conformer 4, 1.40 kcal/mol
C 1.831 1.971 -1.208
C 0.543 1.263 -0.928
O -0.492 1.808 -0.615
O 0.674 -0.059 -1.063
C -0.523 -0.860 -0.981
C -1.106 -1.018 0.416
O -2.008 0.009 0.778
C -0.049 -1.144 1.512
O -0.632 -1.113 2.766
Br 0.890 -2.844 1.287
H 1.733 3.019 -0.952
H 2.635 1.511 -0.639
H 2.074 1.867 -2.264
H -1.284 -0.438 -1.636
H -0.205 -1.828 -1.354
H -1.686 -1.943 0.416
H -1.671 0.835 0.399
H 0.741 -0.400 1.419
H -1.465 -0.634 2.650

CC(=O)OC[C@H](O)[C@@H](O)C#N:

1: C1-C2-O4-C5 -176°; C2-O4-C5-C6 -95°; O4-C5-C6-O7 -175°; C5-C6-O7-H18 -81°; C5-C6-C8-O9 64°; hydrogen bond O7-H···O9 2.29 Å; hydrogen bond O9-H···O3 1.95 Å, 0.00
2: C1-C2-O4-C5 -177°; C2-O4-C5-C6 -78°; O4-C5-C6-O7 79°; C5-C6-O7-H18 -22°; C5-C6-C8-O9 -54°; hydrogen bond O7-H···O3 1.85 Å, 0.37
3: C1-C2-O4-C5 180°; C2-O4-C5-C6 -74°; O4-C5-C6-O7 87°; C5-C6-O7-H18 -26°; C5-C6-C8-O9 83°; hydrogen bond O7-H···O3 1.85 Å, 0.57
4: C1-C2-O4-C5 175°; C2-O4-C5-C6 75°; O4-C5-C6-O7 -92°; C5-C6-O7-H18 38°; C5-C6-C8-O9 64°; hydrogen bond O7-H···O3 1.86 Å, 0.67
5: C1-C2-O4-C5 178°; C2-O4-C5-C6 82°; O4-C5-C6-O7 178°; C5-C6-O7-H18 157°; C5-C6-C8-O9 64°; hydrogen bond O9-H···O7 2.26 Å, 1.47